A relaxed molecule, calculated positions (Å). Atoms in the order of the SMILES, hydrogens last

CC(=O)C[C@@H](N)C(=O)NCCN:

Double bonds: C2=O3, C7=O8

C5 [C@@H]: H18, N6, C7 clockwise seen from C4

27
CC(=O)C[C@@H](N)C(=O)NCCN
C -2.358 0.854 3.001
C -1.685 1.245 1.717
O -0.695 1.949 1.697
C -2.305 0.715 0.442
C -1.320 0.677 -0.724
N -0.863 1.970 -1.224
C -0.138 -0.211 -0.333
O -0.284 -1.158 0.430
N 1.030 0.111 -0.912
C 2.234 -0.650 -0.657
C 2.337 -1.888 -1.544
N 3.504 -2.719 -1.288
H -3.436 0.997 2.927
H -2.181 -0.210 3.168
H -1.953 1.428 3.828
H -2.699 -0.282 0.632
H -3.155 1.358 0.190
H -1.806 0.160 -1.556
H -1.600 2.433 -1.736
H -0.611 2.553 -0.436
H 1.028 0.941 -1.481
H 3.094 0.002 -0.817
H 2.226 -0.957 0.390
H 1.442 -2.491 -1.397
H 2.351 -1.581 -2.591
H 4.356 -2.183 -1.392
H 3.488 -3.064 -0.337